# Conformers (computed, gas phase, atoms numbered as in the SMILES, hydrogens last, ±0.1 kcal/mol)

## CC(C)COCS(C)(=O)=O

conformer: shape | ΔE (kcal/mol)
1: C1-C2-C4-O5 -62°; C2-C4-O5-C6 177°; C4-O5-C6-S7 -87°; O5-C6-S7-C8 -57° | 0.00
2: C1-C2-C4-O5 176°; C2-C4-O5-C6 172°; C4-O5-C6-S7 -88°; O5-C6-S7-C8 -58° | 0.01
3: C1-C2-C4-O5 177°; C2-C4-O5-C6 179°; C4-O5-C6-S7 89°; O5-C6-S7-C8 59° | 0.21
4: C1-C2-C4-O5 -63°; C2-C4-O5-C6 176°; C4-O5-C6-S7 -88°; O5-C6-S7-C8 -58° | 0.31
5: C1-C2-C4-O5 178°; C2-C4-O5-C6 -83°; C4-O5-C6-S7 -89°; O5-C6-S7-C8 -58° | 0.89

## CCCOCC

1: C1-C2-C3-O4 -63°; C2-C3-O4-C5 180°; C3-O4-C5-C6 180° | 0.00
2: C1-C2-C3-O4 180°; C2-C3-O4-C5 -180°; C3-O4-C5-C6 -180° | 0.17
3: C1-C2-C3-O4 56°; C2-C3-O4-C5 69°; C3-O4-C5-C6 172° | 1.11
4: C1-C2-C3-O4 64°; C2-C3-O4-C5 -179°; C3-O4-C5-C6 78° | 1.31
5: C1-C2-C3-O4 62°; C2-C3-O4-C5 -177°; C3-O4-C5-C6 -76° | 1.32

18
CCCOCC conformer 1, 0.00 kcal/mol
C 0.284 2.472 0.166
C -1.025 1.697 0.126
C -0.869 0.266 0.587
O -0.002 -0.408 -0.301
C 0.196 -1.754 0.073
C 1.126 -2.396 -0.926
H 0.700 2.479 1.174
H 0.136 3.506 -0.143
H 1.018 2.018 -0.497
H -1.428 1.691 -0.888
H -1.769 2.179 0.764
H -1.842 -0.240 0.610
H -0.454 0.235 1.604
H -0.768 -2.277 0.098
H 0.620 -1.799 1.083
H 1.307 -3.436 -0.660
H 2.079 -1.871 -0.947
H 0.692 -2.362 -1.923

18
CCCOCC conformer 2, 0.17 kcal/mol
C -0.598 -1.059 -2.739
C 0.325 -0.468 -1.683
C -0.404 -0.226 -0.382
O 0.498 0.316 0.557
C -0.117 0.561 1.803
C 0.917 1.137 2.740
H -1.008 -2.015 -2.413
H -1.435 -0.391 -2.946
H -0.068 -1.226 -3.674
H 0.741 0.479 -2.030
H 1.166 -1.136 -1.493
H -0.823 -1.166 0.000
H -1.242 0.466 -0.539
H -0.953 1.259 1.673
H -0.528 -0.373 2.204
H 1.742 0.439 2.866
H 0.475 1.336 3.715
H 1.311 2.068 2.340

18
CCCOCC conformer 3, 1.11 kcal/mol
C -1.494 1.615 -0.581
C -1.685 0.319 0.192
C -0.953 -0.850 -0.448
O 0.433 -0.630 -0.629
C 1.159 -0.593 0.582
C 2.629 -0.561 0.244
H -0.439 1.879 -0.635
H -1.859 1.512 -1.603
H -2.030 2.438 -0.111
H -2.744 0.057 0.239
H -1.356 0.445 1.226
H -1.348 -1.027 -1.448
H -1.105 -1.761 0.145
H 0.886 0.290 1.170
H 0.915 -1.478 1.183
H 2.909 -1.451 -0.316
H 3.227 -0.515 1.153
H 2.855 0.313 -0.365

18
CCCOCC conformer 4, 1.31 kcal/mol
C 0.393 -2.362 0.110
C 0.359 -1.516 -1.154
C -0.162 -0.120 -0.899
O 0.740 0.544 -0.037
C 0.344 1.863 0.282
C -0.747 1.918 1.335
H 1.035 -1.904 0.859
H 0.766 -3.365 -0.094
H -0.607 -2.457 0.537
H -0.279 -1.985 -1.906
H 1.359 -1.438 -1.583
H -1.160 -0.174 -0.449
H -0.249 0.440 -1.839
H 0.026 2.385 -0.628
H 1.241 2.357 0.652
H -1.673 1.465 0.984
H -0.961 2.954 1.596
H -0.426 1.394 2.233